Computed forces (±0.009 eV/Å), one bond to hydrogen stretched or pressed. Atoms in the order of the SMILES, hydrogens last

molecule,bond,relaxed length (Å),length (Å),"force on H, away from its neighbour (eV/Å)",energy above the relaxed shape (eV)
C=C[C@@H](OC/C=C/[N+](=O)[O-])S(C)(=O)=O,C1–H16,1.08,1.00,3.95,0.16